# Conformers (calculated, gas phase, atoms numbered as in the SMILES, hydrogens last, ±0.004 eV)

## FCC1=C[C@@H](CCl)C1

conformer  shape                                 ΔE (eV)
1          F1-C2-C3-C4 -129°; C4-C5-C6-Cl7 -71°  0.000
2          F1-C2-C3-C4 -126°; C4-C5-C6-Cl7 170°  0.000
3          F1-C2-C3-C4 125°; C4-C5-C6-Cl7 49°    0.028

## O=CCCC(=O)Cc1ccccc1

conformer  shape                                                                                 ΔE (eV)
1          O1-C2-C3-C4 0°; C2-C3-C4-C5 -65°; C3-C4-C5-O6 -35°; C4-C5-C7-C8 59°; C5-C7-C8-C9 68°  0.000
2          O1-C2-C3-C4 7°; C2-C3-C4-C5 68°; C3-C4-C5-O6 11°; C4-C5-C7-C8 54°; C5-C7-C8-C9 56°    0.018
3          O1-C2-C3-C4 2°; C2-C3-C4-C5 -177°; C3-C4-C5-O6 9°; C4-C5-C7-C8 79°; C5-C7-C8-C9 67°   0.039
4          O1-C2-C3-C4 1°; C2-C3-C4-C5 -177°; C3-C4-C5-O6 8°; C4-C5-C7-C8 79°; C5-C7-C8-C9 73°   0.040
5          O1-C2-C3-C4 0°; C2-C3-C4-C5 -174°; C3-C4-C5-O6 58°; C4-C5-C7-C8 66°; C5-C7-C8-C9 73°  0.073

## FC(F)(F)[C@@H]1N[C@@H]1[C@@H]1CO1

conformer  shape                                                               ΔE (eV)
1          F1-C2-C5-N6 158°; N6-C7-C8-C9 -179°                                 0.000
2          F1-C2-C5-N6 154°; N6-C7-C8-C9 68°; hydrogen bond N6-H···O10 2.29 Å  0.047
3          F1-C2-C5-N6 145°; N6-C7-C8-C9 166°                                  0.052
4          F1-C2-C5-N6 -3°; N6-C7-C8-C9 37°                                    0.156
5          F1-C2-C5-N6 23°; N6-C7-C8-C9 -11°                                   0.200

## FC(F)(F)[C@@H]1N[C@H]1[C@H]1CO1

conformer  shape                              ΔE (eV)
1          F1-C2-C5-N6 41°; N6-C7-C8-C9 -45°  0.000
2          F1-C2-C5-N6 157°; N6-C7-C8-C9 44°  0.132
3          F1-C2-C5-N6 43°; N6-C7-C8-C9 57°   0.175